## Calculated geometry (isolated molecules, Å, at the energy minimum)

31
C13H15NO2
H -0.54 0.69 3.08
C -1.09 0.40 1.06
O -1.84 -1.62 -3.55
C 1.08 1.31 1.81
C 3.79 1.46 1.13
C -2.01 0.65 -1.25
C 1.66 2.53 1.46
H -0.82 2.20 2.20
H -0.60 -3.84 -1.47
H 0.34 -3.08 -2.77
H -1.01 -4.13 -3.17
C -2.87 -0.59 -1.22
O -1.49 -0.73 1.27
H -3.56 -0.57 -2.06
H 1.43 -0.79 2.07
H -0.65 1.98 -0.38
H 1.05 3.42 1.46
C -1.23 1.07 -0.25
C 3.01 2.60 1.13
C -0.39 1.20 2.14
C 1.88 0.16 1.81
C -1.57 -2.20 -2.50
H -2.03 1.23 -2.17
H 3.45 3.56 0.86
N -2.10 -1.81 -1.31
H -1.69 -2.14 -0.45
H 4.84 1.51 0.87
H 3.83 -0.66 1.49
H -3.44 -0.63 -0.30
C -0.66 -3.39 -2.45
C 3.22 0.23 1.48

Structure: CC(=O)NC/C=C\C(=O)Cc1ccccc1